# Bonds broken and formed, computed (gas phase, 298.15 K, bond dissociation enthalpies in kcal/mol, from a machine-learned potential, ±0.5 kcal/mol)

CSC=COP(=O)(O)O + water (O) -> methanol (CO) + O=P(O)(O)OC=CS
Broken: C-S in CSC=COP(=O)(O)O 65.1, O-H in water (O) 118.6
Formed: C-O in methanol (CO) 91.8, S-H in O=P(O)(O)OC=CS 79.7
ΔH = 183.7 - 171.5 = 12.2 kcal/mol